Distorted molecules, calculated positions (Å), displacements from the relaxed shape (Å), forces (eV/Å, ±0.009) and work on the way back, half of force times distance (eV). Atoms in the order of the SMILES, hydrogens last

**C=CC/C(O)=C\CN**

atom x y z dx dy dz Fx Fy Fz work
C1 -2.476 -0.604 0.593 0.020 -0.023 -0.021 -1.484 0.181 1.445 0.032
C2 -1.445 -1.324 0.201 0.013 0.000 -0.033 -0.166 -1.133 1.574 0.027
C3 -0.579 -0.966 -0.899 -0.012 0.018 0.027 0.839 -1.024 -2.064 0.042
C4 0.854 -0.870 -0.532 -0.012 0.024 -0.036 0.938 -0.658 1.038 0.032
O5 1.361 -2.147 -0.339 -0.027 0.007 0.012 0.546 0.264 -0.018 0.007
C6 1.584 0.214 -0.242 0.019 0.001 -0.010 -0.971 0.738 -0.216 0.008
C7 1.024 1.628 -0.268 -0.005 0.021 0.015 0.486 -0.766 -0.736 0.015
N8 0.881 2.132 1.085 0.017 0.011 0.003 -0.195 0.609 0.092 -0.002
H9 -3.112 -0.867 1.471 -0.005 -0.007 0.010 0.713 0.004 -0.875 0.006
H10 -2.772 0.305 0.108 -0.008 -0.019 0.025 0.058 0.331 -0.334 0.008
H11 -1.199 -2.239 0.753 0.008 -0.015 -0.029 -0.048 0.330 -0.244 -0.001
H12 -0.895 -0.054 -1.345 -0.001 -0.002 0.035 -0.354 0.677 -0.449 0.008
H13 -0.643 -1.785 -1.673 -0.011 -0.017 0.011 0.069 0.831 0.523 0.005
H14 2.266 -2.078 0.018 -0.009 0.000 0.006 -0.713 0.013 -0.282 -0.002
H15 2.604 0.121 0.100 0.019 0.015 -0.022 0.128 -0.149 0.044 0.000
H16 1.774 2.243 -0.770 0.025 -0.011 0.016 -0.166 0.174 -0.030 0.003
H17 0.106 1.653 -0.885 -0.003 0.014 -0.013 0.297 0.056 0.307 0.002
H18 0.520 3.084 1.052 -0.015 0.007 -0.009 0.207 -0.164 0.039 0.002
H19 0.178 1.603 1.570 0.018 0.029 0.008 -0.185 -0.314 0.186 0.005

Sum of the work: 0.198 eV. Energy above the relaxed shape: 0.198 eV

**C=C[C@H](C[C@H](C=C)[C@H]1CO1)c1ccncc1**

atom x y z dx dy dz Fx Fy Fz work
C1 -0.222 1.543 -3.555 -0.002 0.064 0.002 1.461 -16.403 -4.993 0.531
C2 -0.074 0.385 -2.722 0.039 -0.045 0.022 -1.791 6.812 0.243 0.186
C3 -0.254 0.544 -1.115 -0.103 0.025 0.129 7.655 2.167 -5.118 0.697
C4 1.186 0.086 -0.656 -0.011 -0.004 -0.003 0.243 3.381 1.268 0.010
C5 1.319 0.311 0.884 0.071 0.150 0.007 -0.234 -18.960 -4.696 1.447
C6 1.043 1.442 1.269 -0.055 -0.126 -0.103 -1.388 17.461 5.812 1.361
C7 0.092 1.940 2.143 -0.011 -0.050 -0.009 7.313 4.176 -3.904 0.127
C8 2.587 -0.483 1.387 0.034 -0.058 0.033 1.869 4.452 -2.455 0.138
C9 2.588 -1.295 2.522 -0.032 -0.012 -0.009 3.120 -0.723 2.396 0.056
O10 2.792 -1.884 1.259 0.115 -0.043 0.048 -1.265 0.044 -1.049 0.099
C11 -1.266 -0.232 -0.711 0.030 0.072 -0.012 -1.126 -7.582 0.929 0.295
C12 -2.289 0.298 -0.141 0.146 -0.008 0.044 -6.681 1.309 1.352 0.463
C13 -3.460 -0.473 0.202 0.014 0.009 -0.098 -2.298 -0.733 2.796 0.156
N14 -3.514 -1.873 0.252 -0.060 -0.057 -0.055 -0.142 5.976 -0.325 0.157
C15 -2.348 -2.291 -0.225 0.010 0.106 -0.034 -3.462 -7.193 1.759 0.428
C16 -1.308 -1.728 -0.714 -0.037 -0.031 -0.017 3.441 6.154 -1.353 0.148
H17 -0.204 1.352 -4.700 -0.027 -0.014 -0.070 0.072 0.659 2.206 0.083
H18 -0.264 2.347 -3.202 0.093 -0.132 -0.037 -0.890 12.142 5.078 0.937
H19 0.012 -0.550 -3.129 -0.006 0.014 0.032 0.194 -2.279 -0.759 0.029
H20 -0.339 1.593 -0.831 -0.005 0.032 0.139 -0.284 -0.050 -0.333 0.023
H21 1.370 -0.913 -0.872 -0.060 0.019 0.087 0.418 -1.756 -0.507 0.051
H22 1.993 0.753 -1.051 0.017 0.023 0.023 -0.811 -0.573 -0.528 0.020
H23 0.412 -0.524 1.150 -0.031 -0.072 -0.139 1.844 2.005 0.275 0.120
H24 1.848 2.352 0.864 -0.011 0.078 -0.188 -2.007 -2.334 1.097 0.183
H25 -0.002 2.968 2.490 -0.042 -0.050 0.013 0.700 0.054 -0.618 0.020
H26 -0.636 1.456 2.440 0.040 0.144 -0.039 -6.629 -5.497 2.834 0.584
H27 3.499 0.170 1.060 0.051 0.048 -0.009 -1.218 -1.425 0.907 0.069
H28 1.721 -1.447 3.039 0.013 0.050 -0.034 -2.640 -0.698 0.772 0.048
H29 3.434 -1.442 3.222 -0.107 -0.084 0.127 -0.202 0.559 -0.697 0.057
H30 -2.451 1.352 -0.220 0.064 -0.032 -0.062 0.096 0.651 0.530 0.024
H31 -4.412 0.054 0.750 -0.048 0.071 0.045 2.457 -1.124 -1.769 0.139
H32 -2.437 -3.402 -0.101 -0.087 0.077 0.082 1.163 0.652 -0.629 0.051
H33 -0.415 -2.183 -0.988 0.000 0.060 0.083 1.022 -1.325 -0.523 0.061

Sum of the work: 8.798 eV. Energy above the relaxed shape: 8.222 eV